Reaction thermochemistry (calculated, gas phase, 298.15 K, ±4 kJ/mol)

| reaction | ΔH (kJ/mol) | Gibbs energy of reaction (kJ/mol) |
| --- | --- | --- |
| C=CC(CC(C=C)C(F)F)c1cccs1 + Cl ⇌ C=CC(CC(C(F)F)C(C)Cl)c1cccs1 | -62 | -15 |
| C=CC(CC(C=C)C(F)F)c1cccs1 + Br ⇌ C=CC(CC(c1cccs1)C(C)Br)C(F)F | -85 | -38 |
| C=CC(CC(C=C)C(F)F)c1cccs1 + O ⇌ C=CC(CC(c1cccs1)C(C)O)C(F)F | -54 | -7 |
| C=CC(CC(C=C)C(F)F)c1cccs1 + C ⇌ C=C + C=CC(CC(C)C(F)F)c1cccs1 | 21 | 16 |
| C=CC(CC(C=C)C(F)F)c1cccs1 + C ⇌ C=CC + C=CC(CCc1cccs1)C(F)F | 11 | 2 |
| C=CC(CC(C=C)C(F)F)c1cccs1 + O[N+](=O)[O-] ⇌ C=CC(CC(C=C)C(F)F)c1cc([N+](=O)[O-])cs1 + O | -123 | -117 |
| C=CC(CC(C=C)C(F)F)c1cccs1 + Br ⇌ C=CC(CC(C(F)F)C(C)Br)c1cccs1 | -73 | -26 |
| C=CC(CC(C=C)C(F)F)c1cccs1 + ClCl ⇌ C=CC(CC(C=C)C(F)F)c1ccc(Cl)s1 + Cl | -107 | -105 |
| C=CC(CC(C=C)C1CC1)SC + O ⇌ C=CC(CC(SC)C(C)O)C1CC1 | -50 | -3 |
| C=CC(CC(C=C)C1CC1)SC + Br ⇌ C=CC(CC(CCBr)C1CC1)SC | -70 | -21 |
| C=CC(CC(C=C)C1CC1)SC + OO ⇌ C=CC(CC(C=C)S(C)=O)C1CC1 + O | -222 | -216 |
| C=CC(CC(C=C)C1CC1)SC + [H][H] ⇌ C=CC(CCC)CC(C=C)SC | -149 | -115 |
| C=CC(CC(C=C)C1CC1)SC + BrBr ⇌ C=CC(CC(SC)C(Br)CBr)C1CC1 | -113 | -64 |
| C=CC(CC(C=C)C1CC1)SC + C=CC=C ⇌ C=CC(CC(C1CC=CCC1)C1CC1)SC | -167 | -103 |
| C=CC(CC(C=C)C1CC1)SC + C ⇌ C=CC(C)C1CC1 + C=CC(C)SC | 8 | -2 |
| C=CC(CC(C=C)C1CC1)SC + [H][H] ⇌ C=CC(CC(CC)SC)C1CC1 | -127 | -92 |
| C=CC(CC(C=C)C1CC1)c1ccc(N)cc1 + [H][H] ⇌ C=CC(CC(CC)c1ccc(N)cc1)C1CC1 | -116 | -81 |
| C=CC(CC(C=C)C1CC1)c1ccc(N)cc1 + ClCl ⇌ C=CC(CC(Cl)(C=C)c1ccc(N)cc1)C1CC1 + Cl | -115 | -110 |
| C=CC(CC(C=C)C1CC1)c1ccc(N)cc1 + [H][H] ⇌ C=CC(CCC)CC(C=C)c1ccc(N)cc1 | -145 | -113 |
| C=CC(CC(C=C)C1CC1)c1ccc(N)cc1 + O ⇌ C=CC(CC(c1ccc(N)cc1)C(C)O)C1CC1 | -50 | -1 |
| C=CC(CC(C=C)C1CC1)c1ccc(N)cc1 + O[N+](=O)[O-] ⇌ C=CC(CC(C=C)C1CC1)c1ccc(N)cc1[N+](=O)[O-] + O | -120 | -111 |
| C=CC(CC(C=C)C1CC1)c1ccc(N)cc1 + ClCl ⇌ C=CC(CC(C=C)C1(Cl)CC1)c1ccc(N)cc1 + Cl | -129 | -125 |
| C=CC(CC(C=C)C1CC1)c1ccc(N)cc1 + ClCl ⇌ C=CC(CC(C=C)C1CC1)c1ccc(N)cc1Cl + Cl | -115 | -114 |
| C=CC(CC(C=C)C1CC1)c1ccc(N)cc1 + Cl ⇌ C=CC(CC(c1ccc(N)cc1)C(C)Cl)C1CC1 | -64 | -17 |
| C=CC(CC(C=C)P(C)C)P(C)C + Br ⇌ C=CC(CC(CCBr)P(C)C)P(C)C | -52 | -5 |
| C=CC(CC(C=C)P(C)C)P(C)C + [H][H] ⇌ C=CC(CC(CC)P(C)C)P(C)C | -113 | -77 |
| C=CC(CC(C=C)P(C)C)P(C)C + Cl ⇌ C=CC(CC(CCCl)P(C)C)P(C)C | -49 | 0 |
| C=CC(CC(C=C)P(C)C)P(C)C + C=CC=C ⇌ C=CC(CC(C1CC=CCC1)P(C)C)P(C)C | -144 | -75 |
| C=CC(CC(C=C)P(C)C)P(C)C + C ⇌ 2 C=CC(C)P(C)C | 16 | 3 |
| C=CC(CC(C=C)P(C)C)P(C)C + Cl ⇌ C=CC(CC(C(C)Cl)P(C)C)P(C)C | -60 | -11 |
| C=CC(CC(C=C)P(C)C)P(C)C + O ⇌ C=CC(CC(C(C)O)P(C)C)P(C)C | -40 | 11 |
| C=CC(CC(C=C)P(C)C)P(C)C + C ⇌ C=CC(CC)P(C)C + C=CCP(C)C | 17 | 4 |
| C=CC(CC(C=C)P(C)C)c1ccncc1 + C=CC=C ⇌ C=CC(CC(c1ccncc1)C1CC=CCC1)P(C)C | -168 | -106 |
| C=CC(CC(C=C)P(C)C)c1ccncc1 + BrBr ⇌ C=CC(CC(c1ccncc1)C(Br)CBr)P(C)C | -114 | -63 |
| C=CC(CC(C=C)P(C)C)c1ccncc1 + O[N+](=O)[O-] ⇌ C=CC(CC(C=C)P(C)C)c1ccncc1[N+](=O)[O-] + O | -103 | -97 |
| C=CC(CC(C=C)P(C)C)c1ccncc1 + C ⇌ C=CC + C=CC(CCc1ccncc1)P(C)C | 14 | 4 |
| C=CC(CC(C=C)P(C)C)c1ccncc1 + Br ⇌ C=CC(CC(c1ccncc1)C(C)Br)P(C)C | -80 | -33 |
| C=CC(CC(C=C)P(C)C)c1ccncc1 + ClCl ⇌ C=CC(CC(C=C)P(C)C)c1ccncc1Cl + Cl | -118 | -114 |
| C=CC(CC(C=C)P(C)C)c1ccncc1 + ClCl ⇌ C=CC(c1ccncc1)C(Cl)C(C=C)P(C)C + Cl | -121 | -117 |
| C=CC(CC(C=C)P(C)C)c1ccncc1 + O[N+](=O)[O-] ⇌ C=CC(CC(C=C)P(C)C)c1ccnc([N+](=O)[O-])c1 + O | -123 | -116 |
| C=CC(CC(C=C)S(C)(=O)=O)C(F)(F)F + C ⇌ C=CC(CC)S(C)(=O)=O + C=CCC(F)(F)F | 11 | -4 |
| C=CC(CC(C=C)S(C)(=O)=O)C(F)(F)F + Br ⇌ C=CC(CC(CCBr)S(C)(=O)=O)C(F)(F)F | -68 | -22 |
| C=CC(CC(C=C)S(C)(=O)=O)C(F)(F)F + BrBr ⇌ C=CC(CC(C(Br)CBr)S(C)(=O)=O)C(F)(F)F | -102 | -50 |
| C=CC(CC(C=C)S(C)(=O)=O)C(F)(F)F + O ⇌ C=CC(CC(C(C)O)S(C)(=O)=O)C(F)(F)F | -44 | 4 |
| C=CC(CC(C=C)S(C)(=O)=O)C(F)(F)F + Br ⇌ C=CC(CC(C(C)Br)S(C)(=O)=O)C(F)(F)F | -65 | -18 |
| C=CC(CC(C=C)S(C)(=O)=O)C(F)(F)F + C=CC=C ⇌ C=CC(CC(C1CC=CCC1)C(F)(F)F)S(C)(=O)=O | -156 | -92 |
| C=CC(CC(C=C)S(C)(=O)=O)C(F)(F)F + C=CC=C ⇌ C=CC(CC(C1CC=CCC1)S(C)(=O)=O)C(F)(F)F | -155 | -92 |
| C=CC(CC(C=C)S(C)(=O)=O)C(F)(F)F + [H][H] ⇌ C=CC(CC(CC)C(F)(F)F)S(C)(=O)=O | -123 | -87 |
| C=CC(CC(C=C)S(C)(=O)=O)c1ccc(N)cc1 + ClCl ⇌ C=CC(CC(C=C)S(C)(=O)=O)c1ccc(N)c(Cl)c1 + Cl | -129 | -126 |
| C=CC(CC(C=C)S(C)(=O)=O)c1ccc(N)cc1 + [H][H] ⇌ C=CC(CC(CC)S(C)(=O)=O)c1ccc(N)cc1 | -117 | -80 |
| C=CC(CC(C=C)S(C)(=O)=O)c1ccc(N)cc1 + C=CC=C ⇌ C=CC(CC(c1ccc(N)cc1)C1CC=CCC1)S(C)(=O)=O | -158 | -95 |
| C=CC(CC(C=C)S(C)(=O)=O)c1ccc(N)cc1 + O ⇌ C=CC(CC(C(C)O)S(C)(=O)=O)c1ccc(N)cc1 | -41 | 7 |
| C=CC(CC(C=C)S(C)(=O)=O)c1ccc(N)cc1 + Cl ⇌ C=CC(CC(CCCl)c1ccc(N)cc1)S(C)(=O)=O | -58 | -13 |
| C=CC(CC(C=C)S(C)(=O)=O)c1ccc(N)cc1 + ClCl ⇌ C=CC(CC(Cl)(C=C)c1ccc(N)cc1)S(C)(=O)=O + Cl | -116 | -111 |
| C=CC(CC(C=C)S(C)(=O)=O)c1ccc(N)cc1 + O ⇌ C=CC(CC(CCO)c1ccc(N)cc1)S(C)(=O)=O | -27 | 20 |
| C=CC(CC(C=C)S(C)(=O)=O)c1ccc(N)cc1 + ClCl ⇌ C=CC(CC(C=C)S(C)(=O)=O)c1ccc(N)cc1Cl + Cl | -114 | -110 |
| C=CC(CC(C=C)S(C)(=O)=O)c1ccccc1 + O ⇌ C=CC(CC(C(C)O)S(C)(=O)=O)c1ccccc1 | -51 | 1 |
| C=CC(CC(C=C)S(C)(=O)=O)c1ccccc1 + C=CC=C ⇌ C=CC(CC(c1ccccc1)C1CC=CCC1)S(C)(=O)=O | -161 | -98 |
| C=CC(CC(C=C)S(C)(=O)=O)c1ccccc1 + O ⇌ C=CC(CC(c1ccccc1)C(C)O)S(C)(=O)=O | -54 | -2 |
| C=CC(CC(C=C)S(C)(=O)=O)c1ccccc1 + [H][H] ⇌ C=CC(CC(CC)S(C)(=O)=O)c1ccccc1 | -117 | -78 |
| C=CC(CC(C=C)S(C)(=O)=O)c1ccccc1 + O[N+](=O)[O-] ⇌ C=CC(CC(C=C)S(C)(=O)=O)c1cccc([N+](=O)[O-])c1 + O | -128 | -120 |
| C=CC(CC(C=C)S(C)(=O)=O)c1ccccc1 + Cl ⇌ C=CC(CC(c1ccccc1)C(C)Cl)S(C)(=O)=O | -76 | -29 |
| C=CC(CC(C=C)S(C)(=O)=O)c1ccccc1 + C=CC=C ⇌ C=CC(CC(C1CC=CCC1)S(C)(=O)=O)c1ccccc1 | -157 | -90 |
| C=CC(CC(C=C)S(C)(=O)=O)c1ccccc1 + ClCl ⇌ C=CC(c1ccccc1)C(Cl)C(C=C)S(C)(=O)=O + Cl | -110 | -106 |
| C=CC(CC(C=C)S(C)=O)C(=O)OC + O ⇌ C=CC(CC(C=C)S(C)=O)C(=O)O + CO | 17 | 17 |
| C=CC(CC(C=C)S(C)=O)C(=O)OC + C ⇌ C=CC(C)CC(C=C)S(C)=O + COC=O | 30 | 22 |
| C=CC(CC(C=C)S(C)=O)C(=O)OC + ClCl ⇌ C=CC(CC(C=C)S(C)=O)C(=O)OCCl + Cl | -117 | -108 |
| C=CC(CC(C=C)S(C)=O)C(=O)OC + O ⇌ C=CC(CC(CCO)S(C)=O)C(=O)OC | -31 | 20 |
| C=CC(CC(C=C)S(C)=O)C(=O)OC + ClCl ⇌ C=CC(CC(Cl)(C=C)C(=O)OC)S(C)=O + Cl | -115 | -107 |
| C=CC(CC(C=C)S(C)=O)C(=O)OC + Cl ⇌ C=CC(CC(C(=O)OC)C(C)Cl)S(C)=O | -75 | -28 |
| C=CC(CC(C=C)S(C)=O)C(=O)OC + BrBr ⇌ C=CC(CC(C(Br)CBr)S(C)=O)C(=O)OC | -110 | -57 |
| C=CC(CC(C=C)S(C)=O)C(=O)OC + BrBr ⇌ C=CC(CC(C(=O)OC)C(Br)CBr)S(C)=O | -112 | -60 |
| C=CC(CC(C=C)S(C)=O)OC(F)(F)F + [H][H] ⇌ C=CC(CC(CC)OC(F)(F)F)S(C)=O | -126 | -90 |
| C=CC(CC(C=C)S(C)=O)OC(F)(F)F + C ⇌ C=CC + C=CC(CCS(C)=O)OC(F)(F)F | 20 | 11 |
| C=CC(CC(C=C)S(C)=O)OC(F)(F)F + ClCl ⇌ C=CC(CC(Cl)(C=C)S(C)=O)OC(F)(F)F + Cl | -109 | -102 |
| C=CC(CC(C=C)S(C)=O)OC(F)(F)F + BrBr ⇌ C=CC(CC(C(Br)CBr)S(C)=O)OC(F)(F)F | -97 | -44 |
| C=CC(CC(C=C)S(C)=O)OC(F)(F)F + O ⇌ C=CC(CC(CCO)S(C)=O)OC(F)(F)F | -39 | 14 |
| C=CC(CC(C=C)S(C)=O)OC(F)(F)F + Br ⇌ C=CC(CC(C(C)Br)S(C)=O)OC(F)(F)F | -68 | -20 |
| C=CC(CC(C=C)S(C)=O)OC(F)(F)F + C ⇌ C=CC + C=CC(CCOC(F)(F)F)S(C)=O | 24 | 15 |
| C=CC(CC(C=C)S(C)=O)OC(F)(F)F + BrBr ⇌ C=CC(CC(OC(F)(F)F)C(Br)CBr)S(C)=O | -105 | -53 |
| C=CC(CC(C=C)[N+](=O)[O-])c1ccccc1 + 3 [H][H] ⇌ C=CC(N)CC(C=C)c1ccccc1 + 2 O | -431 | -417 |
| C=CC(CC(C=C)[N+](=O)[O-])c1ccccc1 + BrBr ⇌ C=CC(CC(C(Br)CBr)[N+](=O)[O-])c1ccccc1 | -112 | -60 |
| C=CC(CC(C=C)[N+](=O)[O-])c1ccccc1 + O[N+](=O)[O-] ⇌ C=CC(CC(C=C)[N+](=O)[O-])c1ccccc1[N+](=O)[O-] + O | -114 | -105 |
| C=CC(CC(C=C)[N+](=O)[O-])c1ccccc1 + O ⇌ C=CC(CC(CCO)c1ccccc1)[N+](=O)[O-] | -37 | 9 |
| C=CC(CC(C=C)[N+](=O)[O-])c1ccccc1 + O[N+](=O)[O-] ⇌ C=CC(CC(C=C)[N+](=O)[O-])c1cccc([N+](=O)[O-])c1 + O | -125 | -117 |
| C=CC(CC(C=C)[N+](=O)[O-])c1ccccc1 + [H][H] ⇌ C=CC(CC(CC)[N+](=O)[O-])c1ccccc1 | -133 | -97 |
| C=CC(CC(C=C)[N+](=O)[O-])c1ccccc1 + C=CC=C ⇌ C=CC(CC(C1CC=CCC1)[N+](=O)[O-])c1ccccc1 | -169 | -106 |
| C=CC(CC(C=C)[N+](=O)[O-])c1ccccc1 + ClCl ⇌ C=CC(CC(C=C)[N+](=O)[O-])c1cccc(Cl)c1 + Cl | -123 | -121 |
| C=CC(CC(C=C)[Si](C)(C)C)Oc1ccccc1 + Br ⇌ C=CC(CC(Oc1ccccc1)C(C)Br)[Si](C)(C)C | -78 | -30 |
| C=CC(CC(C=C)[Si](C)(C)C)Oc1ccccc1 + Br ⇌ C=CC(CC(CCBr)Oc1ccccc1)[Si](C)(C)C | -74 | -25 |
| C=CC(CC(C=C)[Si](C)(C)C)Oc1ccccc1 + BrBr ⇌ C=CC(CC(Oc1ccccc1)C(Br)CBr)[Si](C)(C)C | -107 | -53 |
| C=CC(CC(C=C)[Si](C)(C)C)Oc1ccccc1 + BrBr ⇌ C=CC(CC(C(Br)CBr)[Si](C)(C)C)Oc1ccccc1 | -108 | -53 |
| C=CC(CC(C=C)[Si](C)(C)C)Oc1ccccc1 + ClCl ⇌ C=CC(CC(C=C)[Si](C)(C)CCl)Oc1ccccc1 + Cl | -105 | -102 |
| C=CC(CC(C=C)[Si](C)(C)C)Oc1ccccc1 + ClCl ⇌ C=CC(Oc1ccccc1)C(Cl)C(C=C)[Si](C)(C)C + Cl | -128 | -123 |
| C=CC(CC(C=C)[Si](C)(C)C)Oc1ccccc1 + Cl ⇌ C=CC(CC(CCCl)[Si](C)(C)C)Oc1ccccc1 | -52 | -2 |
| C=CC(CC(C=C)[Si](C)(C)C)Oc1ccccc1 + C=CC=C ⇌ C=CC(CC(C1CC=CCC1)[Si](C)(C)C)Oc1ccccc1 | -143 | -75 |